# Reaction energies (computed, gas phase, 298.15 K, ±2 kJ/mol)

reaction: heat of reaction (kJ/mol), Gibbs energy of reaction (kJ/mol), log10 K
Cc1nonc1Cl + ClCl ⇌ ClCc1nonc1Cl + Cl: -97, -95, 16.6
Cc1nsc(CCO)n1 ⇌ Cc1nsc(CC=O)n1 + [H][H]: 89, 48, -8.4
Cc1nsc(CCO)n1 + ClCl ⇌ OCCc1nc(CCl)ns1 + Cl: -102, -99, 17.4